**Calculated conformers (gas phase, atoms numbered as in the SMILES, hydrogens last, ±0.4 kJ/mol)**

**Cc1ccc2cc(C(C)C)oc2c1**

| conformer | shape | relative energy (kJ/mol) |
| --- | --- | --- |
| 1 | C6-C7-C8-C9 -118° | 0.0 |
| 2 | C6-C7-C8-C9 -62° | 5.9 |

**Cc1ccc2cc(Cc3ccccc3)oc2c1**

| conformer | shape | relative energy (kJ/mol) |
| --- | --- | --- |
| 1 | C6-C7-C8-C9 -1°; C7-C8-C9-C10 -82° | 0.0 |
| 2 | C6-C7-C8-C9 -1°; C7-C8-C9-C10 -86° | 0.1 |
| 3 | C6-C7-C8-C9 117°; C7-C8-C9-C10 -65° | 2.7 |
| 4 | C6-C7-C8-C9 109°; C7-C8-C9-C10 144° | 2.7 |
| 5 | C6-C7-C8-C9 110°; C7-C8-C9-C10 96° | 2.8 |

**Cc1ccc2cc(O)oc2c1**

| conformer | shape | relative energy (kJ/mol) |
| --- | --- | --- |
| 1 | C6-C7-O8-H18 180° | 0.0 |
| 2 | C6-C7-O8-H18 -1° | 3.9 |

**Clc1cc2ccc(C3CC3)cc2o1**

| conformer | shape | relative energy (kJ/mol) |
| --- | --- | --- |
| 1 | C6-C7-C8-C9 146° | 0.0 |
| 2 | C6-C7-C8-C9 -35° | 0.0 |
| 3 | C6-C7-C8-C9 -127° | 3.3 |

**Fc1ccc2cc(C3CC3)oc2c1**

| conformer | shape | relative energy (kJ/mol) |
| --- | --- | --- |
| 1 | C6-C7-C8-C9 87° | 0.0 |
| 2 | C6-C7-C8-C9 35° | 3.3 |

**N#Cc1cc2ccc(C3CC3)cc2o1**

| conformer | shape | relative energy (kJ/mol) |
| --- | --- | --- |
| 1 | C7-C8-C9-C10 -35° | 0.0 |
| 2 | C7-C8-C9-C10 -144° | 0.2 |
| 3 | C7-C8-C9-C10 -57° | 4.2 |